## Reaction enthalpies from bond strengths, calculated (isolated molecules, 298.15 K, bond dissociation enthalpies in kJ/mol, from a machine-learned potential, ±2 kJ/mol)

CCOc1cnsn1 + Cl (hydrogen chloride) -> ClCOc1cnsn1 + C (methane)
Broken: C-C in CCOc1cnsn1 378.5, Cl-H in Cl (hydrogen chloride) 431.1
Formed: C-Cl in ClCOc1cnsn1 344.5, C-H in C (methane) 438.0
ΔH = 809.6 - 782.5 = 27.1 kJ/mol